Geometry and vibrations (calculated, gas phase, Å, at the energy minimum)

**O=[N+]([O-])[C@@H]1CC[C@H](S)C[C@@H]1C(F)(F)F, C7H10F3NO2S**

24
O=[N+]([O-])[C@@H]1CC[C@H](S)C[C@@H]1C(F)(F)F C7H10F3NO2S
O -1.0388 2.4183 -1.9169
N -0.9674 1.5963 -1.0191
O -1.5921 1.6458 0.0309
C -0.0598 0.4152 -1.2517
C -0.8848 -0.8698 -1.2744
C -1.3420 -1.3477 0.1022
C -0.1700 -1.4455 1.0713
S -0.6816 -2.0517 2.7020
C 0.5876 -0.1256 1.1731
C 1.0594 0.3181 -0.2121
C 1.9064 1.5718 -0.1488
F 2.3334 1.9315 -1.3658
F 1.2433 2.6106 0.3640
F 2.9895 1.3743 0.6093
H 0.3596 0.6160 -2.2324
H -1.7376 -0.7367 -1.9403
H -0.2450 -1.6303 -1.7291
H -1.8176 -2.3228 0.0062
H -2.0831 -0.6606 0.5083
H 0.5187 -2.2208 0.7199
H -1.4998 -1.0282 2.9781
H 1.4488 -0.2456 1.8278
H -0.0603 0.6352 1.6062
H 1.7331 -0.4479 -0.6087

Frequencies (harmonic, cm-1): 40, 54, 68, 107, 124, 200, 213, 224, 256, 276, 289, 309, 316, 383, 427, 457, 488, 531, 581, 605, 687, 731, 760, 781, 811, 875, 885, 910, 939, 949, 965, 1009, 1074, 1114, 1120, 1150, 1162, 1195, 1218, 1242, 1279, 1292, 1307, 1324, 1337, 1350, 1366, 1383, 1387, 1396, 1408, 1422, 1486, 1490, 1500, 1615, 2693, 3024, 3039, 3043, 3068, 3077, 3095, 3119, 3131, 3138
Zero-point energy: 111.9 kcal/mol
Entropy at 298.15 K (vibrations below 60 cm^-1 counted as 60): 481.0 J/(mol K)
Rotational constants (GHz): 0.852, 0.468, 0.365

**O=[N+]([O-])[C@@H]1CC[C@@H](c2ccccc2)[C@H](CO)C1, C13H17NO3**

34
O=[N+]([O-])[C@@H]1CC[C@@H](c2ccccc2)[C@H](CO)C1 C13H17NO3
O 3.1004 -0.4960 3.4584
N 2.6982 0.6287 3.2049
O 3.1262 1.6575 3.7086
C 1.5999 0.7567 2.1884
C 0.3947 -0.0538 2.6299
C -0.7040 0.0719 1.5812
C -0.2247 -0.3829 0.1995
C -1.3284 -0.2892 -0.8247
C -1.9249 0.9353 -1.1352
C -2.9373 1.0151 -2.0840
C -3.3737 -0.1324 -2.7389
C -2.7885 -1.3565 -2.4384
C -1.7724 -1.4305 -1.4903
C 1.0254 0.4077 -0.2224
C 1.5475 -0.0415 -1.5754
O 1.8807 -1.4215 -1.4849
C 2.1198 0.2921 0.8387
H 1.3720 1.8209 2.1748
H 0.6986 -1.0956 2.7386
H 0.0419 0.2960 3.6007
H -1.5693 -0.5213 1.8781
H -1.0407 1.1112 1.5258
H 0.0729 -1.4321 0.2730
H -1.5977 1.8377 -0.6342
H -3.3864 1.9718 -2.3113
H -4.1633 -0.0718 -3.4741
H -3.1207 -2.2537 -2.9415
H -1.3106 -2.3833 -1.2660
H 0.7469 1.4631 -0.3270
H 0.7804 0.1195 -2.3366
H 2.4298 0.5500 -1.8393
H 2.1793 -1.7182 -2.3451
H 2.4425 -0.7458 0.9203
H 2.9855 0.8909 0.5482

Frequencies (harmonic, cm-1): 20, 39, 43, 71, 90, 119, 159, 181, 215, 228, 251, 259, 280, 335, 374, 411, 420, 431, 465, 533, 543, 623, 628, 643, 713, 733, 760, 775, 793, 844, 860, 896, 901, 928, 936, 945, 988, 996, 1005, 1005, 1019, 1022, 1051, 1072, 1091, 1118, 1122, 1130, 1169, 1173, 1182, 1200, 1201, 1228, 1262, 1269, 1278, 1300, 1314, 1318, 1334, 1349, 1365, 1372, 1380, 1390, 1394, 1408, 1417, 1453, 1489, 1494, 1497, 1512, 1524, 1533, 1608, 1631, 1653, 3003, 3015, 3027, 3046, 3049, 3052, 3057, 3088, 3094, 3106, 3118, 3167, 3175, 3187, 3195, 3208, 3862
Zero-point energy: 180.4 kcal/mol
Entropy at 298.15 K (vibrations below 60 cm^-1 counted as 60): 523.8 J/(mol K)
Rotational constants (GHz): 1.060, 0.242, 0.222

**O=[N+]([O-])[C@@H]1CC[C@H](c2ccccc2)[C@@H](CO)C1, C13H17NO3**

34
O=[N+]([O-])[C@@H]1CC[C@H](c2ccccc2)[C@@H](CO)C1 C13H17NO3
O -1.0025 -3.8675 -1.8156
N -1.4674 -3.0051 -1.0870
O -1.7449 -3.1680 0.0909
C -1.7326 -1.6504 -1.7247
C -0.4687 -1.1929 -2.4370
C 0.6125 -0.7984 -1.4405
C 0.1251 0.3015 -0.4935
C 1.2127 0.7500 0.4501
C 1.8390 -0.1527 1.3128
C 2.8316 0.2713 2.1881
C 3.2155 1.6085 2.2166
C 2.5986 2.5162 1.3643
C 1.6045 2.0873 0.4901
C -1.1289 -0.1674 0.2634
C -1.6773 0.9158 1.1731
O -2.0137 2.0465 0.3731
C -2.2151 -0.6388 -0.7049
H -2.5143 -1.8774 -2.4491
H -0.7425 -0.3281 -3.0453
H -0.1238 -1.9755 -3.1085
H 1.5009 -0.4572 -1.9729
H 0.9148 -1.6769 -0.8628
H -0.1642 1.1647 -1.0995
H 1.5505 -1.1962 1.3056
H 3.3057 -0.4415 2.8483
H 3.9870 1.9378 2.8980
H 2.8887 3.5575 1.3804
H 1.1174 2.7972 -0.1658
H -0.8490 -1.0055 0.9071
H -2.5633 0.5380 1.6921
H -0.9260 1.1854 1.9190
H -2.3332 2.7399 0.9511
H -2.5768 0.2237 -1.2690
H -3.0602 -1.0415 -0.1481

Frequencies (harmonic, cm-1): 23, 37, 44, 76, 96, 114, 150, 201, 227, 241, 270, 285, 333, 363, 375, 401, 411, 455, 505, 536, 565, 600, 627, 637, 654, 713, 769, 771, 817, 832, 860, 864, 901, 910, 921, 933, 975, 988, 997, 1005, 1018, 1022, 1052, 1083, 1087, 1096, 1115, 1127, 1170, 1173, 1190, 1201, 1204, 1223, 1242, 1259, 1285, 1304, 1328, 1334, 1342, 1353, 1363, 1376, 1383, 1385, 1402, 1412, 1414, 1451, 1477, 1488, 1492, 1500, 1524, 1533, 1601, 1631, 1653, 3010, 3027, 3038, 3049, 3051, 3057, 3060, 3087, 3090, 3107, 3123, 3170, 3174, 3186, 3194, 3206, 3864
Zero-point energy: 180.5 kcal/mol
Entropy at 298.15 K (vibrations below 60 cm^-1 counted as 60): 518.4 J/(mol K)
Rotational constants (GHz): 0.816, 0.303, 0.265

**O=[N+]([O-])[C@@H]1CC[C@H](c2ccccc2)[C@H](CO)C1, C13H17NO3**

34
O=[N+]([O-])[C@@H]1CC[C@H](c2ccccc2)[C@H](CO)C1 C13H17NO3
O -1.1973 0.3707 -3.6275
N -2.2299 0.1400 -3.0150
O -3.3284 -0.0173 -3.5256
C -2.1332 0.0444 -1.5183
C -1.6498 1.3761 -0.9669
C -1.4840 1.2749 0.5449
C -0.5574 0.1343 0.9930
C 0.9183 0.4509 0.8485
C 1.5785 0.6191 -0.3745
C 2.9400 0.9011 -0.4200
C 3.6778 1.0225 0.7517
C 3.0396 0.8636 1.9750
C 1.6780 0.5821 2.0159
C -1.0061 -1.1950 0.3529
C -0.0559 -2.3446 0.6651
O 0.1768 -2.5058 2.0536
C -1.2090 -1.1079 -1.1587
H -3.1518 -0.1607 -1.1955
H -0.7100 1.6426 -1.4472
H -2.3722 2.1558 -1.2119
H -1.1160 2.2227 0.9385
H -2.4666 1.1041 0.9938
H -0.7212 0.0110 2.0652
H 1.0452 0.5335 -1.3087
H 3.4231 1.0246 -1.3791
H 4.7353 1.2397 0.7104
H 3.5962 0.9591 2.8967
H 1.1875 0.4715 2.9761
H -1.9724 -1.4355 0.8099
H -0.4935 -3.2792 0.3142
H 0.8868 -2.1972 0.1299
H 0.8642 -1.8857 2.3073
H -1.6364 -2.0442 -1.5244
H -0.2563 -0.9713 -1.6694

Frequencies (harmonic, cm-1): 30, 39, 46, 73, 116, 134, 171, 203, 226, 236, 259, 294, 335, 338, 367, 395, 418, 444, 487, 530, 557, 581, 626, 676, 723, 730, 741, 776, 796, 812, 868, 877, 894, 932, 938, 958, 983, 994, 996, 1011, 1018, 1052, 1070, 1078, 1101, 1103, 1115, 1130, 1147, 1175, 1176, 1209, 1212, 1217, 1257, 1269, 1293, 1314, 1321, 1338, 1353, 1364, 1377, 1379, 1390, 1391, 1407, 1417, 1421, 1425, 1488, 1492, 1502, 1509, 1518, 1535, 1607, 1627, 1650, 3011, 3025, 3025, 3048, 3053, 3061, 3087, 3090, 3098, 3114, 3126, 3158, 3185, 3194, 3208, 3218, 3826
Zero-point energy: 181.0 kcal/mol
Entropy at 298.15 K (vibrations below 60 cm^-1 counted as 60): 515.5 J/(mol K)
Rotational constants (GHz): 0.771, 0.310, 0.266

**O[C@@H]1CC[C@@H](C(F)(F)F)C[C@@H]1O, C7H11F3O2**

23
O[C@@H]1CC[C@@H](C(F)(F)F)C[C@@H]1O C7H11F3O2
O 1.0317 0.6218 2.1547
C -0.2542 0.4151 1.5917
C -0.3835 -1.0576 1.2533
C 0.6077 -1.4759 0.1700
C 0.5318 -0.6110 -1.0922
C -0.6321 -0.9766 -1.9854
F -0.6238 -0.2545 -3.1162
F -1.8331 -0.7799 -1.4164
F -0.5849 -2.2648 -2.3475
C 0.5567 0.8814 -0.7446
C -0.4296 1.2725 0.3483
O -0.2013 2.6138 0.7750
H 1.1447 1.5734 2.2347
H -1.0249 0.7022 2.3135
H -1.4079 -1.2572 0.9389
H -0.2008 -1.6368 2.1577
H 1.6165 -1.3720 0.5683
H 0.4685 -2.5251 -0.0877
H 1.4023 -0.8283 -1.7141
H 0.3832 1.4825 -1.6387
H 1.5558 1.1175 -0.3785
H -1.4593 1.1634 -0.0002
H -0.2635 3.1959 0.0154

Frequencies (harmonic, cm-1): 56, 100, 123, 174, 232, 243, 268, 271, 325, 364, 381, 391, 440, 472, 531, 554, 597, 604, 663, 745, 785, 816, 881, 910, 940, 983, 1021, 1057, 1072, 1095, 1110, 1148, 1164, 1173, 1189, 1221, 1246, 1278, 1278, 1315, 1335, 1357, 1378, 1381, 1398, 1422, 1426, 1442, 1455, 1488, 1492, 1503, 3022, 3050, 3051, 3062, 3066, 3072, 3106, 3107, 3118, 3811, 3846
Zero-point energy: 116.7 kcal/mol
Entropy at 298.15 K (vibrations below 60 cm^-1 counted as 60): 430.1 J/(mol K)
Rotational constants (GHz): 1.641, 0.669, 0.572

**O[C@@H]1CC[C@H](C(F)(F)F)C[C@@H]1O, C7H11F3O2**

23
O[C@@H]1CC[C@H](C(F)(F)F)C[C@@H]1O C7H11F3O2
O -0.6145 -0.2598 -2.3011
C -1.2520 0.3902 -1.2159
C -0.3933 1.5733 -0.8103
C 0.9523 1.1318 -0.2451
C 0.7402 0.1853 0.9344
C 2.0533 -0.2477 1.5370
F 2.8155 -0.9220 0.6675
F 2.7722 0.8006 1.9599
F 1.8705 -1.0469 2.5992
C -0.0871 -1.0263 0.5081
C -1.4259 -0.5734 -0.0514
O -2.1776 -1.6662 -0.5661
H -1.0951 -1.0798 -2.4490
H -2.2449 0.7367 -1.5202
H -0.2476 2.2132 -1.6794
H -0.9365 2.1569 -0.0624
H 1.5208 0.6172 -1.0198
H 1.5275 2.0011 0.0703
H 0.2198 0.7179 1.7362
H -0.2487 -1.6952 1.3555
H 0.4458 -1.5786 -0.2665
H -1.9992 -0.0613 0.7310
H -2.1952 -2.3673 0.0882

Frequencies (harmonic, cm-1): 60, 81, 151, 167, 201, 251, 264, 271, 318, 359, 388, 408, 428, 447, 489, 564, 578, 605, 675, 711, 808, 844, 898, 916, 948, 977, 1021, 1066, 1086, 1100, 1131, 1141, 1157, 1176, 1200, 1231, 1265, 1274, 1294, 1306, 1320, 1351, 1372, 1383, 1393, 1410, 1428, 1437, 1453, 1485, 1493, 1510, 2996, 3018, 3038, 3041, 3048, 3066, 3103, 3106, 3118, 3807, 3843
Zero-point energy: 116.5 kcal/mol
Entropy at 298.15 K (vibrations below 60 cm^-1 counted as 60): 432.9 J/(mol K)
Rotational constants (GHz): 1.657, 0.588, 0.514